Reaction energies (computed, isolated molecules, 298.15 K, ±0.9 kcal/mol):

reaction                                                                type                                  heat of reaction (kcal/mol)
C(#CN1CCC2CCCCC21)C1CCCNC1 + C -> C#CN1CCC2CCCCC21 + CC1CCCNC1          exchange of groups with methane       4.7
C(#CN1CCC2CCCCC21)C1CCCNC1 + [H][H] -> C(=CN1CCC2CCCCC21)C1CCCNC1       hydrogenation of the C#C bond to C=C  -42.5
C(#CN1CCC2CCCCC21)C1CCCNC1 + ClCl -> ClC1CNCC(C#CN2CCC3CCCCC32)C1 + Cl  chlorination of a saturated carbon    -31.2
C(#CN1CCC2CCCCC21)C1CCCNC1 + ClCl -> ClC1CCC(C#CN2CCC3CCCCC32)CN1 + Cl  chlorination of a saturated carbon    -35.7